Calculated geometry (isolated molecules, Å, at the energy minimum)

O=C(Oc1ccnnn1)N1CCCCC1, C9H12N4O2:

27
O=C(Oc1ccnnn1)N1CCCCC1
N 2.521 -0.758 -4.611
N 1.881 0.364 -4.359
H -2.566 -0.647 0.999
H -3.280 1.475 2.061
H 3.216 -2.548 -3.900
C 1.528 -0.259 -2.180
C 0.458 -0.697 -0.113
O 0.329 -1.875 -0.352
N 1.379 0.621 -3.161
O 1.024 0.197 -1.003
C -0.683 -0.805 2.002
H 0.681 1.851 0.427
H -0.577 -1.864 1.789
H -1.384 2.963 1.324
C 0.064 1.386 1.186
H -1.912 1.412 3.158
H 0.500 1.606 2.164
C -2.242 1.153 2.148
H -1.761 1.732 0.124
H 2.319 -2.181 -1.562
H -2.699 -0.881 2.738
C 2.197 -1.459 -2.350
N 0.094 -0.064 1.016
C -1.372 1.890 1.133
C 2.677 -1.652 -3.627
C -2.139 -0.359 1.962
H -0.254 -0.599 2.985

Rotational constants (GHz): 1.737, 0.304, 0.275

O=C(Oc1cncc2[nH]nnc12)c1cccnn1, C10H6N6O2:

24
O=C(Oc1cncc2[nH]nnc12)c1cccnn1
O 0.500 1.383 0.480
C 2.780 0.896 -3.826
C -1.857 -1.734 3.317
C 1.495 0.647 -1.546
H 1.498 2.785 -1.344
N 1.823 -0.447 -2.229
N -3.575 0.369 0.929
C 0.762 0.473 -0.255
H -2.416 -2.022 4.198
N 2.475 -0.322 -3.381
H 2.738 3.035 -3.556
N -0.625 -2.189 3.197
C -1.653 -0.562 1.195
C 1.794 1.946 -1.956
H 3.305 0.913 -4.771
C 2.464 2.073 -3.150
N -3.590 -0.300 2.100
C -2.395 -0.913 2.318
C 0.111 -1.852 2.110
N -2.420 0.223 0.370
C -0.346 -1.047 1.093
H 1.112 -2.256 2.059
H -4.421 -0.280 2.662
O 0.442 -0.819 -0.014

Rotational constants (GHz): 1.130, 0.229, 0.208

C1CC[C@@H]2S[C@@H]3NCCC[C@@H]3C[C@@H]2C1, C12H21NS:

35
C1CC[C@@H]2S[C@@H]3NCCC[C@@H]3C[C@@H]2C1
C -0.476 0.553 -1.624
H 1.204 3.416 -1.387
H -0.451 2.204 -2.966
S -1.576 -0.166 -0.365
H 1.858 -1.155 2.009
H -2.329 -2.855 0.308
H 2.545 -0.560 -0.323
C -0.869 2.986 -1.012
H 0.381 -0.217 1.843
C 0.747 -1.599 0.222
H -0.493 -0.139 -2.472
N -1.385 -2.708 0.639
H 1.194 -2.597 0.147
C 0.580 3.091 -0.548
C -0.699 -1.787 -0.231
C 1.541 -0.701 -0.734
C 1.081 1.746 -0.032
H -1.933 -3.083 2.601
H 1.553 1.020 -1.963
H 0.042 -1.905 3.593
H 0.673 3.851 0.229
C -1.390 -2.318 2.048
H 0.493 1.470 0.842
C -1.019 1.906 -2.079
C 0.813 -1.206 1.696
H -2.061 1.801 -2.384
H 1.668 -1.259 -1.667
H -0.707 -2.204 -1.241
C 0.041 -2.210 2.546
H 0.513 -3.193 2.482
C 0.960 0.668 -1.108
H -1.213 3.942 -1.410
H -1.901 -1.359 2.211
H -1.507 2.746 -0.157
H 2.123 1.820 0.287

Rotational constants (GHz): 1.180, 0.461, 0.416

FC(F)[C@@H]1CCS[C@@H](C(F)(F)F)C1, C7H9F5S:

22
FC(F)[C@@H]1CCS[C@@H](C(F)(F)F)C1
F -0.464 0.481 3.062
C 1.731 0.532 -0.952
F 1.680 0.615 3.137
C -2.034 -0.147 -1.322
H 0.204 0.812 -2.421
H -1.399 -0.821 1.208
C 0.641 0.562 2.306
C 0.418 0.124 -1.599
H -0.845 1.156 -0.203
C -0.536 -0.848 0.542
C -0.738 0.144 -0.602
H 1.678 1.548 -0.565
H 0.866 -1.486 2.026
H -0.476 -1.852 0.123
H -2.228 0.540 -2.146
H 2.547 0.487 -1.672
F 0.585 1.738 1.661
F -3.086 -0.075 -0.463
F -2.030 -1.410 -1.831
C 0.733 -0.627 1.365
H 0.514 -0.877 -2.022
S 2.240 -0.595 0.368

Rotational constants (GHz): 1.035, 0.506, 0.398

FC(F)[C@@H]1CCS[C@H](C(F)(F)F)C1, C7H9F5S:

22
FC(F)[C@@H]1CCS[C@H](C(F)(F)F)C1
H -0.675 -3.069 -0.205
F -1.459 2.723 -1.532
H 0.246 1.886 0.077
C 0.580 -1.526 0.642
H 1.393 -1.715 -0.063
C 1.839 0.383 1.619
H 1.043 0.710 -0.973
C -1.085 0.502 -0.877
C -1.403 1.468 -1.999
F 1.781 1.686 2.001
H 2.699 0.266 0.957
H -1.553 -1.868 0.735
F -2.583 1.205 -2.563
H -1.894 0.617 -0.151
C -0.727 -2.009 0.036
C 0.535 -0.040 0.986
C 0.253 0.840 -0.230
H 0.785 -2.098 1.547
F -0.481 1.446 -2.964
S -1.130 -1.192 -1.524
H -0.240 0.132 1.741
F 2.077 -0.345 2.743

Rotational constants (GHz): 1.101, 0.425, 0.332